# Conformers, computed (gas phase, atoms numbered as in the SMILES, hydrogens last, ±0.1 kcal/mol)

## C[Si@](C/C=N\O)(CC(F)F)c1cc[nH]c1CO

{"conformer": "1", "shape": "C1-Si2-C3-C4 143°; Si2-C3-C4-N5 88°; C4-N5-O6-H24 175°; C1-Si2-C7-C8 37°; Si2-C7-C8-F9 -69°; hydrogen bond O17-H···N5 2.07 Å", "delta_e_kcal_per_mol": 0.00}
{"conformer": "2", "shape": "C1-Si2-C3-C4 -64°; Si2-C3-C4-N5 92°; C4-N5-O6-H24 177°; C1-Si2-C7-C8 180°; Si2-C7-C8-F9 65°", "delta_e_kcal_per_mol": 2.36}
{"conformer": "3", "shape": "C1-Si2-C3-C4 -179°; Si2-C3-C4-N5 93°; C4-N5-O6-H24 177°; C1-Si2-C7-C8 -76°; Si2-C7-C8-F9 59°", "delta_e_kcal_per_mol": 2.66}
{"conformer": "4", "shape": "C1-Si2-C3-C4 -74°; Si2-C3-C4-N5 -92°; C4-N5-O6-H24 -178°; C1-Si2-C7-C8 -71°; Si2-C7-C8-F9 -179°", "delta_e_kcal_per_mol": 2.69}
{"conformer": "5", "shape": "C1-Si2-C3-C4 -64°; Si2-C3-C4-N5 91°; C4-N5-O6-H24 178°; C1-Si2-C7-C8 -170°; Si2-C7-C8-F9 -62°", "delta_e_kcal_per_mol": 2.75}

## C[Si@](CC=O)(CS(N)(=O)=O)c1nnc(CO)c2c1CCCS2

{"conformer": "1", "shape": "C1-Si2-C3-C4 -38°; Si2-C3-C4-O5 -108°; C1-Si2-C6-S7 73°; Si2-C6-S7-N8 75°; C6-S7-N8-H31 128°; hydrogen bond N8-H···O5 1.93 Å; hydrogen bond O16-H···N13 1.98 Å", "delta_e_kcal_per_mol": 0.00}
{"conformer": "2", "shape": "C1-Si2-C3-C4 -52°; Si2-C3-C4-O5 -80°; C1-Si2-C6-S7 -48°; Si2-C6-S7-N8 -168°; C6-S7-N8-H31 -118°; hydrogen bond O16-H···N13 1.97 Å", "delta_e_kcal_per_mol": 0.17}
{"conformer": "3", "shape": "C1-Si2-C3-C4 62°; Si2-C3-C4-O5 -72°; C1-Si2-C6-S7 -157°; Si2-C6-S7-N8 -168°; C6-S7-N8-H31 -119°; hydrogen bond O16-H···N13 1.97 Å", "delta_e_kcal_per_mol": 0.21}
{"conformer": "4", "shape": "C1-Si2-C3-C4 -74°; Si2-C3-C4-O5 77°; C1-Si2-C6-S7 -164°; Si2-C6-S7-N8 -169°; C6-S7-N8-H31 -120°; hydrogen bond O16-H···N13 1.97 Å", "delta_e_kcal_per_mol": 1.19}
{"conformer": "5", "shape": "C1-Si2-C3-C4 -159°; Si2-C3-C4-O5 -35°; C1-Si2-C6-S7 61°; Si2-C6-S7-N8 174°; C6-S7-N8-H31 -112°; hydrogen bond O16-H···N13 1.97 Å", "delta_e_kcal_per_mol": 1.49}

## C[Si@](CCC(N)=O)(CNO)c1c(C(N)=O)ccc2nnncc12

{"conformer": "1", "shape": "C1-Si2-C3-C4 50°; Si2-C3-C4-C5 57°; C3-C4-C5-N6 72°; C4-C5-N6-H31 -174°; C1-Si2-C8-N9 -107°; hydrogen bond N14-H···O7 2.03 Å", "delta_e_kcal_per_mol": 0.00}
{"conformer": "2", "shape": "C1-Si2-C3-C4 61°; Si2-C3-C4-C5 179°; C3-C4-C5-N6 -93°; C4-C5-N6-H31 174°; C1-Si2-C8-N9 170°; hydrogen bond N6-H···O15 2.06 Å", "delta_e_kcal_per_mol": 0.53}
{"conformer": "3", "shape": "C1-Si2-C3-C4 48°; Si2-C3-C4-C5 68°; C3-C4-C5-N6 -113°; C4-C5-N6-H31 -4°; C1-Si2-C8-N9 -49°; hydrogen bond N14-H···O7 2.03 Å", "delta_e_kcal_per_mol": 1.49}
{"conformer": "4", "shape": "C1-Si2-C3-C4 162°; Si2-C3-C4-C5 -69°; C3-C4-C5-N6 142°; C4-C5-N6-H31 -27°; C1-Si2-C8-N9 -54°; hydrogen bond N6-H···O15 2.21 Å", "delta_e_kcal_per_mol": 1.55}
{"conformer": "5", "shape": "C1-Si2-C3-C4 -180°; Si2-C3-C4-C5 -160°; C3-C4-C5-N6 -92°; C4-C5-N6-H31 -2°; C1-Si2-C8-N9 89°; hydrogen bond N14-H···O7 2.07 Å", "delta_e_kcal_per_mol": 2.79}

## C[Si@](CCCO)(CNN)c1cncnc1NO

{"conformer": "1", "shape": "C1-Si2-C3-C4 102°; Si2-C3-C4-C5 -79°; C3-C4-C5-O6 61°; C4-C5-O6-H27 174°; C1-Si2-C7-N8 148°", "delta_e_kcal_per_mol": 0.00}
{"conformer": "2", "shape": "C1-Si2-C3-C4 -49°; Si2-C3-C4-C5 -86°; C3-C4-C5-O6 63°; C4-C5-O6-H27 70°; C1-Si2-C7-N8 163°; hydrogen bond N8-H···O6 2.20 Å; hydrogen bond O17-H···N14 1.91 Å", "delta_e_kcal_per_mol": 1.54}
{"conformer": "3", "shape": "C1-Si2-C3-C4 -176°; Si2-C3-C4-C5 -176°; C3-C4-C5-O6 179°; C4-C5-O6-H27 64°; C1-Si2-C7-N8 -88°", "delta_e_kcal_per_mol": 3.27}
{"conformer": "4", "shape": "C1-Si2-C3-C4 48°; Si2-C3-C4-C5 -179°; C3-C4-C5-O6 -178°; C4-C5-O6-H27 -62°; C1-Si2-C7-N8 -87°; hydrogen bond O17-H···N14 1.91 Å", "delta_e_kcal_per_mol": 4.88}
{"conformer": "5", "shape": "C1-Si2-C3-C4 155°; Si2-C3-C4-C5 84°; C3-C4-C5-O6 -61°; C4-C5-O6-H27 -58°; C1-Si2-C7-N8 -60°; hydrogen bond O17-H···N14 1.88 Å", "delta_e_kcal_per_mol": 6.22}